## Geometry and vibrations, computed (isolated molecules, Å, at the energy minimum)

### C[S@](=O)C[C@H](CC=O)[Si](C)(C)C, C8H18O2SSi

Frequencies (harmonic, cm-1): 20, 50, 70, 94, 118, 127, 146, 154, 169, 186, 188, 196, 198, 206, 212, 228, 244, 303, 313, 356, 380, 508, 556, 647, 683, 687, 698, 702, 705, 719, 754, 771, 789, 853, 868, 874, 879, 925, 952, 966, 978, 1059, 1089, 1114, 1159, 1210, 1239, 1282, 1285, 1291, 1299, 1330, 1340, 1384, 1416, 1444, 1449, 1457, 1458, 1462, 1468, 1468, 1474, 1478, 1486, 1777, 2924, 3008, 3012, 3022, 3024, 3026, 3037, 3043, 3050, 3100, 3100, 3102, 3102, 3108, 3125, 3134, 3149, 3159
Zero-point energy: 6.733 eV
Entropy at 298.15 K (vibrations below 60 cm^-1 counted as 60): 550.8 J/(mol K)
Rotational constants (GHz): 0.761, 0.603, 0.413

30
C[S@](=O)C[C@H](CC=O)[Si](C)(C)C C8H18O2SSi
C 2.25 -1.35 -2.74
S 0.92 -1.51 -1.54
O -0.33 -1.07 -2.22
C 1.45 -0.15 -0.48
C 0.50 0.10 0.69
C 0.32 -1.14 1.58
C 1.57 -1.64 2.24
O 2.64 -1.10 2.20
Si -1.17 0.92 0.30
C -0.99 2.06 -1.17
C -2.54 -0.33 0.03
C -1.59 1.92 1.82
H 2.06 -2.08 -3.51
H 2.21 -0.34 -3.15
H 3.20 -1.54 -2.25
H 1.52 0.73 -1.13
H 2.45 -0.42 -0.13
H 1.01 0.85 1.31
H -0.12 -1.97 1.02
H -0.39 -0.94 2.39
H 1.44 -2.58 2.82
H -0.81 1.48 -2.08
H -0.17 2.76 -1.03
H -1.90 2.64 -1.31
H -2.67 -0.97 0.90
H -3.48 0.20 -0.14
H -2.33 -0.95 -0.84
H -2.56 2.41 1.71
H -1.64 1.30 2.72
H -0.85 2.70 2.00

### C[S@](=O)C[C@@H](CC=O)[Si](C)(C)C, C8H18O2SSi

Frequencies (harmonic, cm-1): 34, 35, 54, 88, 104, 124, 148, 159, 166, 175, 184, 190, 194, 211, 218, 223, 257, 287, 333, 367, 386, 436, 599, 662, 679, 696, 700, 701, 705, 724, 744, 775, 781, 843, 864, 869, 880, 914, 948, 968, 983, 1071, 1104, 1114, 1150, 1212, 1246, 1286, 1288, 1295, 1301, 1333, 1344, 1394, 1420, 1442, 1450, 1455, 1460, 1461, 1464, 1470, 1474, 1475, 1481, 1776, 2930, 3009, 3024, 3024, 3027, 3030, 3031, 3041, 3045, 3103, 3104, 3105, 3107, 3111, 3114, 3136, 3146, 3158
Zero-point energy: 6.733 eV
Entropy at 298.15 K (vibrations below 60 cm^-1 counted as 60): 554.4 J/(mol K)
Rotational constants (GHz): 0.971, 0.459, 0.399

30
C[S@](=O)C[C@@H](CC=O)[Si](C)(C)C C8H18O2SSi
C -2.11 1.86 -2.88
S -1.42 2.27 -1.27
O -0.25 3.15 -1.51
C -0.76 0.61 -0.93
C 0.17 0.65 0.28
C -0.50 1.17 1.55
C -1.63 0.34 2.09
O -1.98 -0.73 1.63
Si 1.09 -1.02 0.45
C 0.10 -2.45 -0.21
C 2.65 -0.86 -0.56
C 1.53 -1.31 2.25
H -1.29 1.53 -3.53
H -2.56 2.76 -3.28
H -2.86 1.08 -2.77
H -1.61 -0.05 -0.77
H -0.22 0.31 -1.83
H 0.96 1.37 0.04
H -0.90 2.18 1.41
H 0.22 1.27 2.36
H -2.14 0.76 2.97
H 0.68 -3.37 -0.13
H -0.15 -2.32 -1.26
H -0.83 -2.58 0.34
H 3.22 -1.80 -0.56
H 3.30 -0.08 -0.16
H 2.43 -0.61 -1.59
H 0.64 -1.43 2.86
H 2.12 -2.21 2.34
H 2.11 -0.48 2.66

### CNCS[C@]1(Cl)CCOC[C@@H]1Oc1nnsn1, C8H13ClN4O2S2

Frequencies (harmonic, cm-1): 19, 40, 48, 53, 74, 98, 135, 167, 174, 198, 208, 240, 251, 259, 275, 316, 335, 361, 382, 410, 444, 510, 515, 551, 574, 624, 648, 746, 753, 754, 802, 834, 844, 852, 888, 912, 936, 982, 989, 1006, 1028, 1055, 1106, 1126, 1133, 1140, 1151, 1159, 1185, 1191, 1210, 1248, 1279, 1287, 1323, 1332, 1347, 1360, 1370, 1382, 1398, 1425, 1455, 1479, 1480, 1496, 1499, 1504, 1513, 1521, 1544, 2981, 3015, 3021, 3024, 3060, 3078, 3085, 3102, 3116, 3120, 3124, 3128, 3542
Zero-point energy: 6.219 eV
Entropy at 298.15 K (vibrations below 60 cm^-1 counted as 60): 558.4 J/(mol K)
Rotational constants (GHz): 0.462, 0.273, 0.216

30
CNCS[C@]1(Cl)CCOC[C@@H]1Oc1nnsn1 C8H13ClN4O2S2
C -1.62 -2.63 -2.25
N -0.44 -1.85 -1.89
C -0.64 -0.45 -2.21
S 0.82 0.56 -1.84
C 0.38 1.51 -0.36
Cl -1.18 2.38 -0.59
C 1.48 2.55 -0.16
C 2.77 1.90 0.33
O 2.55 1.20 1.54
C 1.63 0.15 1.36
C 0.27 0.71 0.94
O -0.63 -0.38 0.72
C -1.38 -0.78 1.74
N -1.25 -0.25 3.00
N -2.09 -0.81 3.82
S -2.96 -1.95 3.00
N -2.27 -1.73 1.56
H -2.54 -2.27 -1.77
H -1.46 -3.67 -1.97
H -1.76 -2.59 -3.33
H -0.28 -1.93 -0.90
H -0.78 -0.36 -3.29
H -1.49 0.01 -1.71
H 1.65 3.08 -1.09
H 1.14 3.26 0.59
H 3.51 2.67 0.55
H 3.18 1.22 -0.42
H 1.98 -0.56 0.60
H 1.52 -0.35 2.32
H -0.11 1.36 1.72

### O=C[C@H]1Cc2cncc(C(=O)O)c2[C@H]1Br, C10H8BrNO3

Frequencies (harmonic, cm-1): 42, 58, 76, 88, 105, 142, 180, 204, 222, 275, 317, 370, 428, 433, 480, 507, 548, 601, 612, 647, 669, 680, 746, 764, 809, 843, 876, 908, 936, 963, 985, 1016, 1064, 1125, 1150, 1160, 1175, 1198, 1219, 1240, 1254, 1260, 1286, 1308, 1326, 1370, 1399, 1419, 1453, 1486, 1507, 1625, 1642, 1780, 1794, 2946, 3005, 3062, 3123, 3173, 3180, 3205, 3777
Zero-point energy: 4.540 eV
Entropy at 298.15 K (vibrations below 60 cm^-1 counted as 60): 486.3 J/(mol K)
Rotational constants (GHz): 0.695, 0.393, 0.288

23
O=C[C@H]1Cc2cncc(C(=O)O)c2[C@H]1Br C10H8BrNO3
O -3.27 -0.39 2.61
C -3.00 0.09 1.54
C -1.60 0.48 1.13
C -0.49 -0.08 2.02
C 0.69 -0.09 1.09
C 2.05 -0.21 1.36
N 2.98 -0.22 0.40
C 2.57 -0.12 -0.87
C 1.23 -0.00 -1.25
C 0.84 0.14 -2.67
O -0.27 0.40 -3.05
O 1.87 -0.05 -3.52
C 0.28 0.01 -0.24
C -1.22 0.09 -0.30
Br -1.89 -1.71 -0.73
H -3.79 0.31 0.80
H -1.56 1.57 1.16
H -0.74 -1.09 2.35
H -0.32 0.52 2.92
H 2.41 -0.29 2.38
H 3.34 -0.13 -1.62
H 1.51 0.07 -4.41
H -1.61 0.72 -1.09